**Conformers, calculated (isolated molecules, atoms numbered as in the SMILES, hydrogens last, machine-learned potential, ±0.1 kcal/mol)**

O/C=C\C(F)(F)F:

{"conformer": "1", "shape": "H8-O1-C2-C3 0°; C2-C3-C4-F5 121°", "delta_e_kcal_per_mol": 0.00}
{"conformer": "2", "shape": "H8-O1-C2-C3 -179°; C2-C3-C4-F5 0°", "delta_e_kcal_per_mol": 4.10}

O/C=C/C(F)F:

{"conformer": "1", "shape": "H7-O1-C2-C3 0°; C2-C3-C4-F5 120°", "delta_e_kcal_per_mol": 0.00}
{"conformer": "2", "shape": "H7-O1-C2-C3 2°; C2-C3-C4-F5 4°", "delta_e_kcal_per_mol": 1.05}
{"conformer": "3", "shape": "H7-O1-C2-C3 179°; C2-C3-C4-F5 121°", "delta_e_kcal_per_mol": 1.19}

O/C=C\C1CC1:

{"conformer": "1", "shape": "H7-O1-C2-C3 -2°; C2-C3-C4-C5 55°", "delta_e_kcal_per_mol": 0.00}
{"conformer": "2", "shape": "H7-O1-C2-C3 -180°; C2-C3-C4-C5 146°", "delta_e_kcal_per_mol": 1.50}
{"conformer": "3", "shape": "H7-O1-C2-C3 178°; C2-C3-C4-C5 -36°", "delta_e_kcal_per_mol": 3.16}
{"conformer": "4", "shape": "H7-O1-C2-C3 -1°; C2-C3-C4-C5 37°", "delta_e_kcal_per_mol": 3.85}

O/C=C/[C@@H]1CO1:

{"conformer": "1", "shape": "H7-O1-C2-C3 1°; C2-C3-C4-C5 72°", "delta_e_kcal_per_mol": 0.00}
{"conformer": "2", "shape": "H7-O1-C2-C3 -177°; C2-C3-C4-C5 73°", "delta_e_kcal_per_mol": 0.56}
{"conformer": "3", "shape": "H7-O1-C2-C3 -180°; C2-C3-C4-C5 -88°", "delta_e_kcal_per_mol": 3.83}

O/C=C\[C@@H]1CO1:

{"conformer": "1", "shape": "H7-O1-C2-C3 1°; C2-C3-C4-C5 66°; hydrogen bond O1-H···O6 1.85 Å", "delta_e_kcal_per_mol": 0.00}
{"conformer": "2", "shape": "H7-O1-C2-C3 -177°; C2-C3-C4-C5 -151°", "delta_e_kcal_per_mol": 4.40}
{"conformer": "3", "shape": "H7-O1-C2-C3 0°; C2-C3-C4-C5 -56°", "delta_e_kcal_per_mol": 4.95}
{"conformer": "4", "shape": "H7-O1-C2-C3 177°; C2-C3-C4-C5 21°", "delta_e_kcal_per_mol": 7.10}

O/C=C/CF:

{"conformer": "1", "shape": "H6-O1-C2-C3 1°; C2-C3-C4-F5 112°", "delta_e_kcal_per_mol": 0.00}
{"conformer": "2", "shape": "H6-O1-C2-C3 -180°; C2-C3-C4-F5 112°", "delta_e_kcal_per_mol": 1.21}
{"conformer": "3", "shape": "H6-O1-C2-C3 0°; C2-C3-C4-F5 0°", "delta_e_kcal_per_mol": 1.81}
{"conformer": "4", "shape": "H6-O1-C2-C3 -179°; C2-C3-C4-F5 1°", "delta_e_kcal_per_mol": 2.31}